Computed electron affinities of radicals (gas phase, 298.15 K, ±1.8 kJ/mol)

radical: anion; electron affinity (kJ/mol)
- N#CC1=NN=N[N]1: N#Cc1nnn[n-]1; 481